Conformers (calculated, isolated molecules, atoms numbered as in the SMILES, hydrogens last, ±0.004 eV):

CS[C@H](O)/C=C\C(=O)Cl

conformer: shape | relative energy (eV)
1: C1-S2-C3-O4 62°; S2-C3-O4-H14 54°; S2-C3-C5-C6 -86°; C5-C6-C7-O8 3° | 0.000
2: C1-S2-C3-O4 -168°; S2-C3-O4-H14 61°; S2-C3-C5-C6 -104°; C5-C6-C7-O8 9° | 0.006
3: C1-S2-C3-O4 -65°; S2-C3-O4-H14 163°; S2-C3-C5-C6 -164°; C5-C6-C7-O8 -16°; hydrogen bond O4-H···O8 2.11 Å | 0.057
4: C1-S2-C3-O4 54°; S2-C3-O4-H14 161°; S2-C3-C5-C6 -158°; C5-C6-C7-O8 -17°; hydrogen bond O4-H···O8 2.12 Å | 0.085
5: C1-S2-C3-O4 66°; S2-C3-O4-H14 41°; S2-C3-C5-C6 110°; C5-C6-C7-O8 -75° | 0.102

16
CS[C@H](O)/C=C\C(=O)Cl conformer 1, 0.000 eV
C -2.1280 0.3488 1.1010
S -1.6084 -0.8198 -0.1718
C 0.1501 -0.9911 0.2657
O 0.3378 -1.5201 1.5603
C 0.8461 0.3289 0.2586
C 1.3994 0.9583 -0.7866
C 1.4074 0.4005 -2.1463
O 0.9104 -0.6112 -2.5266
Cl 2.3016 1.4453 -3.2863
H -1.7832 1.3551 0.8778
H -1.7655 0.0290 2.0746
H -3.2146 0.3377 1.1049
H 0.5421 -1.6491 -0.5079
H -0.1610 -2.3401 1.6104
H 0.8928 0.8095 1.2287
H 1.8731 1.9184 -0.6565

16
CS[C@H](O)/C=C\C(=O)Cl conformer 2, 0.006 eV
C -2.0057 0.7562 0.0710
S -1.8006 -0.9135 -0.5712
C -0.0008 -0.8933 -0.9176
O 0.3097 -2.0252 -1.6898
C 0.7079 -1.0467 0.3796
C 1.3338 -0.1037 1.1001
C 1.5086 1.2885 0.6606
O 1.0231 1.8420 -0.2750
Cl 2.6239 2.1774 1.7362
H -1.6693 1.4963 -0.6498
H -1.4648 0.8780 1.0075
H -3.0689 0.8841 0.2576
H 0.2398 0.0401 -1.4204
H -0.1861 -1.9663 -2.5109
H 0.6649 -2.0541 0.7764
H 1.7844 -0.3599 2.0458

16
CS[C@H](O)/C=C\C(=O)Cl conformer 3, 0.057 eV
C -1.8453 2.0504 -1.1997
S -0.9139 0.6453 -1.8276
C -0.0507 0.2039 -0.3158
O 0.8303 1.2479 0.0497
C 0.6897 -1.0830 -0.5846
C 1.2030 -1.8900 0.3542
C 1.1064 -1.5905 1.7895
O 0.8302 -0.5445 2.2967
Cl 1.4646 -3.0008 2.8020
H -2.3857 2.4745 -2.0417
H -1.1631 2.7914 -0.7944
H -2.5566 1.7324 -0.4405
H -0.7898 0.0498 0.4738
H 1.0544 1.0885 0.9744
H 0.8221 -1.3684 -1.6220
H 1.7043 -2.8069 0.0860

16
CS[C@H](O)/C=C\C(=O)Cl conformer 4, 0.085 eV
C -1.3608 0.8174 2.3069
S -2.0593 -0.1379 0.9492
C -0.5438 -0.5911 0.0960
O 0.3429 -1.2201 0.9973
C 0.1028 0.6041 -0.5636
C 0.9718 0.5476 -1.5836
C 1.4380 -0.7283 -2.1401
O 1.3580 -1.8082 -1.6338
Cl 2.1963 -0.5460 -3.7311
H -0.8437 1.7066 1.9516
H -0.6836 0.1985 2.8869
H -2.1993 1.1245 2.9265
H -0.8719 -1.2922 -0.6750
H 0.9734 -1.7039 0.4506
H -0.1777 1.5831 -0.1966
H 1.3568 1.4458 -2.0409

CC[C@H]1CCC[C@H](SC2(NO)CCCCCC2)CC1

1: C1-C2-C3-C4 175°; C6-C7-S8-C9 150°; C7-S8-C9-N10 61°; S8-C9-N10-O11 52°; C9-N10-O11-H34 -40° | 0.000
2: C1-C2-C3-C4 175°; C6-C7-S8-C9 135°; C7-S8-C9-N10 57°; S8-C9-N10-O11 54°; C9-N10-O11-H34 -39° | 0.004
3: C1-C2-C3-C4 163°; C6-C7-S8-C9 67°; C7-S8-C9-N10 -72°; S8-C9-N10-O11 -65°; C9-N10-O11-H34 93° | 0.084
4: C1-C2-C3-C4 -70°; C6-C7-S8-C9 171°; C7-S8-C9-N10 -54°; S8-C9-N10-O11 69°; C9-N10-O11-H34 122° | 0.131
5: C1-C2-C3-C4 -60°; C6-C7-S8-C9 -63°; C7-S8-C9-N10 -148°; S8-C9-N10-O11 61°; C9-N10-O11-H34 -48° | 0.164

COC(=O)[C@H]1CC[C@](C=O)(OC(F)(F)F)C[C@@]1(C)S(C)(=O)=O

1: C1-O2-C3-O4 -8°; O2-C3-C5-C6 131°; C7-C8-C9-O10 27°; C7-C8-O11-C12 51°; C8-O11-C12-F13 160°; C3 on C5 axial; C9 on C8 equatorial; O11 on C8 axial; C18 on C17 axial; S19 on C17 equatorial | 0.000
2: C1-O2-C3-O4 -8°; O2-C3-C5-C6 129°; C7-C8-C9-O10 113°; C7-C8-O11-C12 169°; C8-O11-C12-F13 -57°; C3 on C5 axial; C9 on C8 equatorial; O11 on C8 axial; C18 on C17 axial; S19 on C17 equatorial | 0.083
3: C1-O2-C3-O4 8°; O2-C3-C5-C6 -26°; C7-C8-C9-O10 179°; C7-C8-O11-C12 54°; C8-O11-C12-F13 -80°; C3 on C5 equatorial; C9 on C8 axial; O11 on C8 equatorial; C18 on C17 equatorial; S19 on C17 axial | 0.121
4: C1-O2-C3-O4 -8°; O2-C3-C5-C6 128°; C7-C8-C9-O10 -103°; C7-C8-O11-C12 169°; C8-O11-C12-F13 -116°; C3 on C5 axial; C9 on C8 equatorial; O11 on C8 axial; C18 on C17 axial; S19 on C17 equatorial | 0.129
5: C1-O2-C3-O4 8°; O2-C3-C5-C6 -25°; C7-C8-C9-O10 164°; C7-C8-O11-C12 166°; C8-O11-C12-F13 167°; C3 on C5 equatorial; C9 on C8 axial; O11 on C8 equatorial; C18 on C17 equatorial; S19 on C17 axial | 0.218

COC(=O)[C@H]1CC[C@@](C=O)(OC(F)(F)F)C[C@]1(C)S(C)(=O)=O

1: C1-O2-C3-O4 -8°; O2-C3-C5-C6 130°; C7-C8-C9-O10 -38°; C7-C8-O11-C12 -50°; C8-O11-C12-F13 81°; C3 on C5 equatorial; C9 on C8 equatorial; O11 on C8 axial; C18 on C17 axial; S19 on C17 equatorial | 0.000
2: C1-O2-C3-O4 -8°; O2-C3-C5-C6 129°; C7-C8-C9-O10 -99°; C7-C8-O11-C12 -164°; C8-O11-C12-F13 -43°; C3 on C5 equatorial; C9 on C8 equatorial; O11 on C8 axial; C18 on C17 axial; S19 on C17 equatorial | 0.090
3: C1-O2-C3-O4 6°; O2-C3-C5-C6 -71°; C7-C8-C9-O10 -33°; C7-C8-O11-C12 -52°; C8-O11-C12-F13 -40°; C3 on C5 equatorial; C9 on C8 equatorial; O11 on C8 axial; C18 on C17 axial; S19 on C17 equatorial | 0.097
4: C1-O2-C3-O4 0°; O2-C3-C5-C6 -41°; C7-C8-C9-O10 -95°; C7-C8-O11-C12 -176°; C8-O11-C12-F13 160°; C3 on C5 equatorial; C9 on C8 equatorial; O11 on C8 axial; C18 on C17 axial; S19 on C17 equatorial | 0.158
5: C1-O2-C3-O4 2°; O2-C3-C5-C6 97°; C7-C8-C9-O10 12°; C7-C8-O11-C12 -42°; C8-O11-C12-F13 -48°; C3 on C5 axial; C9 on C8 axial; O11 on C8 equatorial; C18 on C17 equatorial; S19 on C17 axial | 0.175

COC(=O)[C@H]1CC[C@@](C=O)(OC(F)(F)F)C[C@@]1(C)S(C)(=O)=O

1: C1-O2-C3-O4 9°; O2-C3-C5-C6 -55°; C7-C8-C9-O10 -15°; C7-C8-O11-C12 -52°; C8-O11-C12-F13 77°; C3 on C5 axial; C9 on C8 axial; O11 on C8 equatorial; C18 on C17 axial; S19 on C17 equatorial | 0.000
2: C1-O2-C3-O4 -2°; O2-C3-C5-C6 90°; C7-C8-C9-O10 -12°; C7-C8-O11-C12 -51°; C8-O11-C12-F13 78°; C3 on C5 axial; C9 on C8 axial; O11 on C8 equatorial; C18 on C17 axial; S19 on C17 equatorial | 0.010
3: C1-O2-C3-O4 -8°; O2-C3-C5-C6 129°; C7-C8-C9-O10 -15°; C7-C8-O11-C12 -52°; C8-O11-C12-F13 -164°; C3 on C5 axial; C9 on C8 axial; O11 on C8 equatorial; C18 on C17 axial; S19 on C17 equatorial | 0.058
4: C1-O2-C3-O4 8°; O2-C3-C5-C6 -56°; C7-C8-C9-O10 4°; C7-C8-O11-C12 -156°; C8-O11-C12-F13 70°; C3 on C5 axial; C9 on C8 axial; O11 on C8 equatorial; C18 on C17 axial; S19 on C17 equatorial | 0.102

CC(=O)N[C@H]1C[C@H](F)OC1=O

1: C1-C2-N4-C5 171°; C2-N4-C5-C6 71° | 0.000
2: C1-C2-N4-C5 -170°; C2-N4-C5-C6 -67° | 0.033
3: C1-C2-N4-C5 -173°; C2-N4-C5-C6 -63° | 0.086
4: C1-C2-N4-C5 -16°; C2-N4-C5-C6 165° | 0.209

19
CC(=O)N[C@H]1C[C@H](F)OC1=O conformer 1, 0.000 eV
C -1.8745 0.8023 2.4639
C -1.4593 0.3165 1.1005
O -2.2515 0.1324 0.1944
N -0.1240 0.0995 0.9273
C 0.3391 -0.5389 -0.2733
C 0.2517 0.2664 -1.5614
C 1.4236 -0.3009 -2.3383
F 1.0445 -1.4469 -2.9882
O 2.4044 -0.6462 -1.3844
C 1.8326 -0.7835 -0.1578
O 2.4576 -1.0170 0.8307
H -2.5480 1.6459 2.3421
H -2.4243 0.0045 2.9597
H -1.0309 1.0937 3.0847
H 0.4887 0.0541 1.7254
H -0.1528 -1.5056 -0.4166
H 0.4241 1.3213 -1.3513
H -0.6872 0.1475 -2.0893
H 1.8861 0.3549 -3.0679

19
CC(=O)N[C@H]1C[C@H](F)OC1=O conformer 2, 0.033 eV
C 1.2335 0.9307 -2.6565
C 0.4925 0.3045 -1.5067
O -0.2054 -0.6851 -1.6297
N 0.6387 0.9160 -0.2928
C 0.1407 0.2725 0.8923
C -1.3725 0.1312 1.0056
C -1.4992 -1.1345 1.8298
F -1.4503 -0.8160 3.1697
O -0.3848 -1.9335 1.5369
C 0.6228 -1.1758 1.0148
O 1.6931 -1.6151 0.7417
H 1.6524 1.9042 -2.4122
H 2.0380 0.2576 -2.9467
H 0.5542 1.0261 -3.4987
H 1.3604 1.6049 -0.1909
H 0.5381 0.8047 1.7562
H -1.8602 0.9662 1.4984
H -1.7994 -0.0317 0.0205
H -2.3927 -1.7270 1.6681

19
CC(=O)N[C@H]1C[C@H](F)OC1=O conformer 3, 0.086 eV
C -1.8213 1.5932 -1.6824
C -0.8073 0.9251 -0.7965
O 0.1118 1.5280 -0.2667
N -0.9453 -0.4173 -0.6141
C -0.0909 -1.0832 0.3408
C 1.4005 -1.0431 0.0193
C 2.0275 -0.2612 1.1688
F 3.0520 -0.9716 1.7289
O 1.0467 -0.0949 2.1676
C -0.1851 -0.4265 1.7234
O -1.1806 -0.2380 2.3512
H -2.5144 0.8902 -2.1381
H -2.3771 2.3113 -1.0834
H -1.2962 2.1411 -2.4606
H -1.8034 -0.8613 -0.8835
H -0.4562 -2.1017 0.4436
H 1.8317 -2.0412 0.0174
H 1.5976 -0.5663 -0.9345
H 2.4100 0.7174 0.8986

19
CC(=O)N[C@H]1C[C@H](F)OC1=O conformer 4, 0.209 eV
C -0.2790 -1.0660 2.4012
C -1.4618 -0.8075 1.5058
O -2.6104 -0.9128 1.8804
N -1.1905 -0.4745 0.1951
C 0.0780 -0.0350 -0.3018
C 0.2107 -0.0815 -1.8166
C 1.2545 0.9895 -2.0620
F 2.5068 0.4517 -1.8906
O 1.0593 1.9708 -1.0771
C 0.3985 1.4337 -0.0033
O 0.1303 2.0640 0.9683
H 0.2876 -0.1475 2.5493
H 0.3835 -1.8176 1.9726
H -0.6539 -1.4179 3.3552
H -2.0124 -0.1709 -0.3043
H 0.8724 -0.6247 0.1555
H 0.5207 -1.0436 -2.2108
H -0.7281 0.2156 -2.2848
H 1.2339 1.4742 -3.0320